Electron affinities of radicals, calculated (gas phase, 298.15 K, from a machine-learned potential, ±0.02 eV)

| radical | anion | electron affinity (eV) |
| --- | --- | --- |
| [C]#CC(=O)C(=CC=C)CF | [C-]#CC(=O)C(=CC=C)CF | 3.941 |
| [CH2]C(=O)OCC(=O)NCBr | [CH2-]C(=O)OCC(=O)NCBr | 2.641 |
| CC(=O)O[CH]C(=O)NCBr | CC(=O)O[CH-]C(=O)NCBr | 2.146 |
| CN(CC(C)(C)C)C(=O)[CH]c1ccccc1 | CN(CC(C)(C)C)C(=O)[CH-]c1ccccc1 | 1.897 |
| N#C[C]1CC(C=O)CCC1=O | N#C[C-]1CC(C=O)CCC1=O | 2.905 |
| N#CC1C[C](C=O)CCC1=O | N#CC1C[C-](C=O)CCC1=O | 2.498 |
| N#CC1CC(C=O)C[CH]C1=O | N#CC1CC(C=O)C[CH-]C1=O | 2.438 |
| COCC(C)[O] | COCC(C)[O-] | 2.035 |
| c1ccc2c(c1)[N]CN2 | c1ccc2c(c1)[N-]CN2 | 1.213 |